## Proton affinities, calculated (isolated molecules, 298.15 K, ±2 kJ/mol)

### Nc1ccc(C2=CC3C=CCC2C3)cc1

ion formed: atom, proton affinity (kJ/mol)
[NH3+]c1ccc(C2=CC3C=CCC2C3)cc1: N, 893

### O=C(O)C1=CC2C=CCC1C2

OC(=[OH+])C1=CC2C=CCC1C2: O, 846